Enthalpies of homolysis (calculated, isolated molecules, 298.15 K, ±0.02 eV):

CC1(CC#N)OCCO1:

bond: radicals formed | enthalpy of homolysis (eV)
C-C: C[C]1OCCO1 + [CH2]C#N | 3.470
C-C: methyl radical ([CH3]) + N#CC[C]1OCCO1 | 3.823
C-H: CC1([CH]C#N)OCCO1 + hydrogen atom ([H]) | 4.145
C-H: CC1(CC#N)O[CH]CO1 + hydrogen atom ([H]) | 4.186
C-H: [CH2]C1(CC#N)OCCO1 + hydrogen atom ([H]) | 4.520
C-C: [CH2]C1(C)OCCO1 + [C]#N | 5.349

FCC(F)C(F)F:

C-C: F[CH]CF + F[CH]F | 4.000
C-C: [CH2]F + F[CH]C(F)F | 4.023
C-H: F[CH]C(F)C(F)F + hydrogen atom ([H]) | 4.346
C-H: FC[C](F)C(F)F + hydrogen atom ([H]) | 4.362
C-H: FCC(F)[C](F)F + hydrogen atom ([H]) | 4.440
C-F: fluorine atom ([F]) + [CH2]C(F)C(F)F | 4.813
C-F: FC[CH]C(F)F + fluorine atom ([F]) | 4.854
C-F: F[CH]C(F)CF + fluorine atom ([F]) | 5.165

C#CC1CCCCO1:

C-H: C#C[C]1CCCCO1 + hydrogen atom ([H]) | 3.724
C-H: C#CC1CCC[CH]O1 + hydrogen atom ([H]) | 4.196
C-H: C#CC1C[CH]CCO1 + hydrogen atom ([H]) | 4.317
C-H: C#CC1CC[CH]CO1 + hydrogen atom ([H]) | 4.347
C-H: C#CC1[CH]CCCO1 + hydrogen atom ([H]) | 4.379
C-C: [C]#C + [CH]1CCCCO1 | 5.206
C-H: [C]#CC1CCCCO1 + hydrogen atom ([H]) | 5.744

CNCCN:

C-C: [CH2]NC + [CH2]N | 3.264
C-N: methyl radical ([CH3]) + [NH]CCN | 3.507
C-N: C[NH] + [CH2]CN | 3.620
C-N: [CH2]CNC + amino radical ([NH2]) | 3.744
C-H: CNC[CH]N + hydrogen atom ([H]) | 3.938
C-H: [CH2]NCCN + hydrogen atom ([H]) | 3.972
C-H: CN[CH]CN + hydrogen atom ([H]) | 3.988
N-H: C[N]CCN + hydrogen atom ([H]) | 4.051
N-H: CNCC[NH] + hydrogen atom ([H]) | 4.299

COC(F)CP(C)C:

C-P: COC(F)C[P]C + methyl radical ([CH3]) | 3.255
C-P: [CH2]C(F)OC + C[P]C | 3.266
C-O: methyl radical ([CH3]) + CP(C)CC([O])F | 3.626
C-C: CO[CH]F + [CH2]P(C)C | 3.815
C-O: methoxy radical (C[O]) + CP(C)C[CH]F | 4.111
C-H: COC(F)[CH]P(C)C + hydrogen atom ([H]) | 4.235
C-H: [CH2]OC(F)CP(C)C + hydrogen atom ([H]) | 4.267
C-H: CO[C](F)CP(C)C + hydrogen atom ([H]) | 4.274
C-H: [CH2]P(C)CC(F)OC + hydrogen atom ([H]) | 4.287
C-F: CO[CH]CP(C)C + fluorine atom ([F]) | 5.089

COC(=O)C(C)C(=O)O:

C-C: COC(=O)[CH]C(=O)O + methyl radical ([CH3]) | 3.548
C-C: C[CH]C(=O)OC + O=[C]O | 3.581
C-C: CO[C]=O + C[CH]C(=O)O | 3.611
C-O: methyl radical ([CH3]) + CC(C([O])=O)C(=O)O | 3.856
C-H: COC(=O)[C](C)C(=O)O + hydrogen atom ([H]) | 4.005
C-H: [CH2]OC(=O)C(C)C(=O)O + hydrogen atom ([H]) | 4.334
C-O: methoxy radical (C[O]) + CC([C]=O)C(=O)O | 4.362
C-H: [CH2]C(C(=O)O)C(=O)OC + hydrogen atom ([H]) | 4.462
C-O: COC(=O)C(C)[C]=O + hydroxyl radical ([OH]) | 4.715
O-H: COC(=O)C(C)C([O])=O + hydrogen atom ([H]) | 4.774